**Conformers of C[C@H](c1cncs1)c1cccn1CO (calculated, gas phase, atoms numbered as in the SMILES, hydrogens last, ±0.004 eV)**

| conformer | shape | relative energy (eV) |
| --- | --- | --- |
| 1 | C1-C2-C3-C4 106°; C1-C2-C8-C9 13°; C11-N12-C13-O14 82°; N12-C13-O14-H26 74° | 0.000 |
| 2 | C1-C2-C3-C4 -105°; C1-C2-C8-C9 16°; C11-N12-C13-O14 -102°; N12-C13-O14-H26 60° | 0.027 |
| 3 | C1-C2-C3-C4 4°; C1-C2-C8-C9 -107°; C11-N12-C13-O14 -74°; N12-C13-O14-H26 -64° | 0.058 |
| 4 | C1-C2-C3-C4 8°; C1-C2-C8-C9 -111°; C11-N12-C13-O14 91°; N12-C13-O14-H26 -59° | 0.073 |
| 5 | C1-C2-C3-C4 -166°; C1-C2-C8-C9 -107°; C11-N12-C13-O14 -73°; N12-C13-O14-H26 -70° | 0.073 |